Calculated electron affinities of radicals (gas phase, 298.15 K, machine-learned potential, ±2 kJ/mol)

| radical | anion | electron affinity (kJ/mol) |
| --- | --- | --- |
| [NH]Cc1nc(C2CC2)co1 | [NH-]Cc1nc(C2CC2)co1 | 105 |
| C[Si](C)(C)C([O])Cc1ccccc1 | C[Si](C)(C)C([O-])Cc1ccccc1 | 178 |
| NC(=O)[CH]SSC[SiH3] | NC(=O)[CH-]SSC[SiH3] | 247 |
| NC(=O)[C]1CCOC1=O | NC(=O)[C-]1CCOC1=O | 256 |
| [CH2]C(=O)c1cnc(CN)c2c1CC(SC)OC2(Br)CN | [CH2-]C(=O)c1cnc(CN)c2c1CC(SC)OC2(Br)CN | 261 |
| [NH]C(=O)C1CCOC1=O | [NH-]C(=O)C1CCOC1=O | 318 |
| [NH]C(=O)CSSC[SiH3] | [NH-]C(=O)CSSC[SiH3] | 327 |